Computed proton affinities (isolated molecules, 298.15 K, machine-learned potential, ±0.5 kcal/mol):

**COC(=O)C1CCCC(C)C1C**

ion formed,atom,proton affinity (kcal/mol)
COC(=[OH+])C1CCCC(C)C1C,O,204.4

**CSCCCCC(C)(C)C**

ion formed,atom,proton affinity (kcal/mol)
C[SH+]CCCCC(C)(C)C,S,204.4

**Nc1c[nH]c2ccccc12**

ion formed,atom,proton affinity (kcal/mol)
[NH3+]c1c[nH]c2ccccc12,N,216.6

**CCOc1nc(C#N)c(C)c(N(O)C(N)=O)c1F**

ion formed,atom,proton affinity (kcal/mol)
CCOc1[nH+]c(C#N)c(C)c(N(O)C(N)=O)c1F,N,212.1
CCOc1nc(C#N)c(C)c(N(O)C(N)=[OH+])c1F,O,206.6
CCOc1nc(C#[NH+])c(C)c(N(O)C(N)=O)c1F,N,197.5
CC[OH+]c1nc(C#N)c(C)c(N(O)C(N)=O)c1F,O,182.3

**COc1nccc(C(C)C)n1**

ion formed,atom,proton affinity (kcal/mol)
COc1nccc(C(C)C)[nH+]1,N,225.5
COc1nc(C(C)C)cc[nH+]1,N,225.2
C[OH+]c1nccc(C(C)C)n1,O,189.7

**NCc1c[nH]cc1Br**

ion formed,atom,proton affinity (kcal/mol)
[NH3+]Cc1c[nH]cc1Br,N,226.5

**COCCNC(=O)CC(=O)OC**

ion formed,atom,proton affinity (kcal/mol)
COCCNC(=[OH+])CC(=O)OC,O,224.1

**O=C(Cc1ccc([N+](=O)[O-])cc1)N=CC(F)F**

ion formed,atom,proton affinity (kcal/mol)
O=C(Cc1ccc([N+](=O)[O-])cc1)[NH+]=CC(F)F,N,199.6
O=[N+]([O-])c1ccc(CC(=[OH+])N=CC(F)F)cc1,O,196.7